Conformers of O=C(/C=C\c1ccc([N+](=O)[O-])cc1)CC1CCC1 (computed, isolated molecules, atoms numbered as in the SMILES, hydrogens last, from a machine-learned potential, ±0.1 kcal/mol)

| conformer | shape | relative energy (kcal/mol) |
| --- | --- | --- |
| 1 | O1-C2-C3-C4 125°; C3-C4-C5-C6 -41°; C7-C8-N9-O10 179°; O1-C2-C14-C15 -12°; C2-C14-C15-C16 -170° | 0.00 |
| 2 | O1-C2-C3-C4 122°; C3-C4-C5-C6 145°; C7-C8-N9-O10 178°; O1-C2-C14-C15 -10°; C2-C14-C15-C16 72° | 0.05 |
| 3 | O1-C2-C3-C4 7°; C3-C4-C5-C6 37°; C7-C8-N9-O10 -179°; O1-C2-C14-C15 -6°; C2-C14-C15-C16 -174° | 0.14 |
| 4 | O1-C2-C3-C4 -3°; C3-C4-C5-C6 -34°; C7-C8-N9-O10 0°; O1-C2-C14-C15 -3°; C2-C14-C15-C16 -71° | 0.18 |
| 5 | O1-C2-C3-C4 -21°; C3-C4-C5-C6 147°; C7-C8-N9-O10 180°; O1-C2-C14-C15 110°; C2-C14-C15-C16 -169° | 0.43 |